Reaction enthalpies from bond strengths (computed, gas phase, 298.15 K, bond dissociation enthalpies in kJ/mol, from a machine-learned potential, ±2 kJ/mol)

COC1CC(C(N)=O)C(=O)O1 + hydrogen sulfide, S -> NC(=O)C1CC(S)OC1=O + methanol, CO
Broken: C-O in COC1CC(C(N)=O)C(=O)O1 388, S-H in hydrogen sulfide, S 380
Formed: C-S in NC(=O)C1CC(S)OC1=O 307, O-H in methanol, CO 438
ΔH = 768 - 745 = 23 kJ/mol

O=CCC[N+](=O)[O-] + methane, C -> CCCC=O + O=[NH+][O-]
Broken: C-N in O=CCC[N+](=O)[O-] 255, C-H in methane, C 438
Formed: C-C in CCCC=O 374, N-H in O=[NH+][O-] 294
ΔH = 693 - 668 = 25 kJ/mol

C#Cc1ccnc(F)c1 + methane, C -> fluoromethane, CF + (4-pyridyl)acetylene, C#Cc1ccncc1
Broken: F-C in C#Cc1ccnc(F)c1 528, C-H in methane, C 438
Formed: F-C in fluoromethane, CF 461, C-H in (4-pyridyl)acetylene, C#Cc1ccncc1 450
ΔH = 966 - 911 = 55 kJ/mol

CS(=O)(=O)C(N)C(=O)OCC=O + hydrogen, [H][H] -> CS(=O)(=O)CN + O=CCOC=O
Broken: C-C in CS(=O)(=O)C(N)C(=O)OCC=O 346, H-H in hydrogen, [H][H] 435
Formed: C-H in CS(=O)(=O)CN 376, C-H in O=CCOC=O 420
ΔH = 781 - 796 = -15 kJ/mol